# Geometry (computed, isolated molecules, Å, at the energy minimum)

## COCOC(=O)[C@H](O)CN, C5H11NO4

21
COCOC(=O)[C@H](O)CN
H -1.267 -3.637 -0.188
H -1.456 2.442 -1.062
O 0.625 -2.812 -0.362
C -0.393 -3.406 0.427
C 0.659 1.917 1.061
H -0.690 -2.749 1.244
O 0.003 -0.635 -0.086
H 2.487 2.491 0.346
H 0.018 -4.325 0.831
N 1.568 2.284 -0.016
C -0.689 1.564 0.456
H 1.226 3.124 -0.465
H 0.972 -1.404 -1.740
H 1.053 1.044 1.578
C -0.540 0.471 -0.583
O -1.251 2.700 -0.154
H 0.490 2.709 1.798
C 0.196 -1.704 -1.042
H -0.753 -1.867 -1.557
O -0.905 0.602 -1.728
H -1.353 1.192 1.243

Rotational constants (GHz): 2.470, 0.693, 0.641

## COCOC(=O)[C@H](O)Cc1ccccc1, C11H14O4

29
COCOC(=O)[C@H](O)Cc1ccccc1
H 0.777 -1.610 0.850
H 0.827 -2.453 2.424
H 1.449 -1.928 -2.912
H -1.066 -1.366 3.127
C 2.451 -0.658 -1.499
H -1.056 2.578 -1.045
H -0.992 0.429 3.336
H -2.088 -0.986 -0.478
C 1.130 -1.555 1.880
O -1.419 1.937 1.628
C -1.667 0.934 1.015
C 0.175 -0.344 -2.228
C -2.262 0.934 -0.383
H 3.175 0.782 -0.080
C 2.336 0.461 -0.682
H -3.136 1.584 -0.347
C 1.143 1.174 -0.637
O 0.637 -0.393 2.532
C -1.242 1.550 -1.355
H -1.717 1.568 -2.336
O -2.708 -0.330 -0.807
C -0.725 -0.417 2.712
H 2.212 -1.477 1.880
O -1.424 -0.317 1.458
H 1.056 2.041 0.005
H 3.380 -1.209 -1.538
C 0.051 0.784 -1.414
H -0.664 -0.650 -2.839
C 1.366 -1.062 -2.269

Rotational constants (GHz): 0.752, 0.588, 0.424

## COCOC(=O)[C@H](O)F, C4H7FO4

16
COCOC(=O)[C@H](O)F
O 1.246 -1.550 0.192
O -0.691 -3.171 1.068
C -0.161 2.024 -1.488
O 0.996 1.308 -1.074
C 0.233 -1.038 0.588
O 0.022 0.266 0.764
H -1.067 1.455 -1.282
H 0.898 2.064 0.831
H 2.033 0.694 0.509
F -1.874 -1.661 -0.137
H -0.214 2.991 -0.983
C -1.008 -1.859 0.929
H -0.062 2.177 -2.557
H 0.101 -3.333 0.538
C 1.070 1.137 0.283
H -1.519 -1.504 1.819

Rotational constants (GHz): 3.201, 0.960, 0.835

## COCOC(=O)[C@H](O)N(C)C, C6H13NO4

24
COCOC(=O)[C@H](O)N(C)C
H -2.529 -2.563 -0.591
H 0.692 4.336 0.890
H 1.362 3.424 -0.482
H 2.748 0.986 1.671
H -3.293 -0.971 -0.781
H -2.859 -1.552 0.830
O 1.666 2.647 1.414
C -0.837 -0.810 -1.721
H 2.402 1.395 -0.041
O 2.049 -1.094 0.113
H 0.950 -2.798 -0.117
C -2.553 -1.534 -0.214
C 2.018 1.398 0.982
C 0.998 -0.655 0.522
O 0.832 0.566 1.006
C 0.852 3.344 0.482
H 0.107 -0.271 -1.804
H -0.105 2.841 0.348
H -0.710 -1.804 -2.166
H -0.697 -1.463 1.543
N -1.263 -0.868 -0.331
H -1.586 -0.267 -2.292
C -0.286 -1.478 0.531
O 0.040 -2.809 0.205

Rotational constants (GHz): 1.797, 0.636, 0.536